# Vibrations, calculated (gas phase, harmonic)

## O=[N+]([O-])[C@@H]1CC[C@H](Cl)[C@H]1CCO, C7H12ClNO3

Harmonic vibrations (cm^-1): 29, 44, 80, 116, 145, 162, 180, 242, 269, 291, 320, 361, 400, 472, 502, 527, 608, 669, 739, 823, 843, 861, 910, 932, 967, 970, 993, 1044, 1071, 1096, 1108, 1135, 1146, 1186, 1209, 1222, 1244, 1270, 1286, 1305, 1310, 1336, 1342, 1351, 1359, 1386, 1412, 1425, 1457, 1482, 1496, 1510, 1527, 1612, 3017, 3029, 3061, 3062, 3066, 3077, 3078, 3090, 3126, 3136, 3151, 3856
Zero-point energy: 517.6 kJ/mol
Entropy at 298.15 K (vibrations below 60 cm^-1 counted as 60): 459.1 J/(mol K)
Rotational constants (GHz): 1.136, 0.621, 0.462

## C[P@@](CC(F)(F)CO)[C@@H](NC#N)c1nscc1CCO, C11H16F2N3O2PS

Harmonic vibrations (cm^-1): 22, 34, 38, 45, 54, 78, 87, 126, 128, 130, 144, 147, 163, 191, 198, 216, 220, 239, 251, 259, 316, 334, 363, 364, 383, 448, 459, 463, 466, 469, 521, 524, 578, 592, 598, 616, 699, 719, 741, 768, 808, 814, 816, 830, 848, 870, 892, 900, 912, 933, 955, 969, 1042, 1056, 1082, 1084, 1101, 1109, 1118, 1140, 1163, 1171, 1194, 1245, 1261, 1281, 1316, 1324, 1331, 1342, 1352, 1377, 1406, 1406, 1421, 1430, 1445, 1458, 1470, 1478, 1484, 1492, 1498, 1513, 1562, 2279, 3035, 3038, 3041, 3042, 3048, 3086, 3094, 3096, 3109, 3127, 3129, 3146, 3234, 3531, 3765, 3811
Zero-point energy: 720.7 kJ/mol
Entropy at 298.15 K (vibrations below 60 cm^-1 counted as 60): 648.2 J/(mol K)
Rotational constants (GHz): 0.433, 0.167, 0.156